## Enthalpies of isomers, computed (isolated molecules, 298.15 K, ±0.8 kJ/mol)

### C8H14O

{"isomer": "CC[C@H]1CC[C@H]1[C@@H]1CO1", "enthalpy_above_the_lowest_of_these_kj_per_mol": 6}
{"isomer": "CC[C@H]1CC[C@@H]1[C@H]1CO1", "enthalpy_above_the_lowest_of_these_kj_per_mol": 0}
{"isomer": "CC[C@H]1CC[C@H]1[C@H]1CO1", "enthalpy_above_the_lowest_of_these_kj_per_mol": 6}
{"isomer": "CC[C@H]1CC[C@@H]1[C@@H]1CO1", "enthalpy_above_the_lowest_of_these_kj_per_mol": 0}

### C15H33N3O

{"isomer": "CCCC(C)(C)C[C@](C)(O)[C@H]1CCCN[C@@H](NN)C1", "enthalpy_above_the_lowest_of_these_kj_per_mol": 8}
{"isomer": "CCCC(C)(C)C[C@](C)(O)[C@H]1CCCN[C@H](NN)C1", "enthalpy_above_the_lowest_of_these_kj_per_mol": 6}
{"isomer": "CCCC(C)(C)C[C@](C)(O)[C@@H]1CCCN[C@H](NN)C1", "enthalpy_above_the_lowest_of_these_kj_per_mol": 0}
{"isomer": "CCCC(C)(C)C[C@](C)(O)[C@@H]1CCCN[C@@H](NN)C1", "enthalpy_above_the_lowest_of_these_kj_per_mol": 7}

### C5H9N3

{"isomer": "N#CC/C=N/CCN", "enthalpy_above_the_lowest_of_these_kj_per_mol": 0}
{"isomer": "N#CC/C=N\\CCN", "enthalpy_above_the_lowest_of_these_kj_per_mol": 11}